## Calculated conformers (gas phase, atoms numbered as in the SMILES, hydrogens last, machine-learned potential, ±0.4 kJ/mol)

### CO[C@H](C#N)c1ccccc1

conformer: shape | relative energy (kJ/mol)
1: C1-O2-C3-C4 64°; O2-C3-C6-C7 -59° | 0.0
2: C1-O2-C3-C4 -64°; O2-C3-C6-C7 37° | 3.2
3: C1-O2-C3-C4 -172°; O2-C3-C6-C7 -121° | 5.2

### N#CC(N)(N)CCN

1: C2-C3-N4-H9 49°; C2-C3-N5-H11 -171°; C2-C3-C6-C7 54°; C3-C6-C7-N8 67°; C6-C7-N8-H17 -173°; hydrogen bond N4-H···N8 2.12 Å | 0.0
2: C2-C3-N4-H9 74°; C2-C3-N5-H11 -57°; C2-C3-C6-C7 -52°; C3-C6-C7-N8 -64°; C6-C7-N8-H17 171°; hydrogen bond N4-H···N8 2.23 Å | 3.5
3: C2-C3-N4-H9 -65°; C2-C3-N5-H11 70°; C2-C3-C6-C7 -41°; C3-C6-C7-N8 -49°; C6-C7-N8-H17 -145°; hydrogen bond N5-H···N8 2.19 Å | 6.0
4: C2-C3-N4-H9 51°; C2-C3-N5-H11 -170°; C2-C3-C6-C7 -177°; C3-C6-C7-N8 -74°; C6-C7-N8-H17 -172° | 9.7
5: C2-C3-N4-H9 -174°; C2-C3-N5-H11 58°; C2-C3-C6-C7 64°; C3-C6-C7-N8 -174°; C6-C7-N8-H17 67° | 11.0

### COC(=O)C(=O)C(=O)[SiH3]

1: C1-O2-C3-O4 1°; O2-C3-C5-O6 -83°; C3-C5-C7-O8 -9° | 0.0
2: C1-O2-C3-O4 0°; O2-C3-C5-O6 -20°; C3-C5-C7-O8 -93° | 10.6

### O=C(F)/C=C/[C@H](O)Cc1ccccc1

1: O1-C2-C4-C5 0°; C4-C5-C6-O7 3°; C5-C6-O7-H18 -175°; C5-C6-C8-C9 -180°; C6-C8-C9-C10 81° | 0.0
2: O1-C2-C4-C5 -179°; C4-C5-C6-O7 -133°; C5-C6-O7-H18 -173°; C5-C6-C8-C9 177°; C6-C8-C9-C10 -93° | 5.0
3: O1-C2-C4-C5 180°; C4-C5-C6-O7 8°; C5-C6-O7-H18 65°; C5-C6-C8-C9 -61°; C6-C8-C9-C10 -79° | 5.2
4: O1-C2-C4-C5 -180°; C4-C5-C6-O7 -129°; C5-C6-O7-H18 59°; C5-C6-C8-C9 -66°; C6-C8-C9-C10 -80° | 6.4
5: O1-C2-C4-C5 1°; C4-C5-C6-O7 11°; C5-C6-O7-H18 62°; C5-C6-C8-C9 57°; C6-C8-C9-C10 -97° | 7.3

### O=C(F)/C=C\[C@H](O)Cc1ccccc1

1: O1-C2-C4-C5 -7°; C4-C5-C6-O7 -157°; C5-C6-O7-H18 -177°; C5-C6-C8-C9 -179°; C6-C8-C9-C10 -97° | 0.0
2: O1-C2-C4-C5 12°; C4-C5-C6-O7 -70°; C5-C6-O7-H18 74°; C5-C6-C8-C9 -59°; C6-C8-C9-C10 -72°; hydrogen bond O7-H···O1 2.05 Å | 6.4
3: O1-C2-C4-C5 -10°; C4-C5-C6-O7 -149°; C5-C6-O7-H18 -75°; C5-C6-C8-C9 62°; C6-C8-C9-C10 -91° | 6.4
4: O1-C2-C4-C5 176°; C4-C5-C6-O7 -157°; C5-C6-O7-H18 -177°; C5-C6-C8-C9 179°; C6-C8-C9-C10 -96° | 7.6

### CCc1cnc(C(C)=O)c(Sc2nn[nH]n2)c1

1: C1-C2-C3-C4 -103°; N5-C6-C7-C8 -33°; C6-C10-S11-C12 -51°; C10-S11-C12-N13 -12° | 0.0
2: C1-C2-C3-C4 98°; N5-C6-C7-C8 -32°; C6-C10-S11-C12 -51°; C10-S11-C12-N13 -14° | 0.1
3: C1-C2-C3-C4 93°; N5-C6-C7-C8 9°; C6-C10-S11-C12 -67°; C10-S11-C12-N13 -16° | 1.1
4: C1-C2-C3-C4 -100°; N5-C6-C7-C8 -8°; C6-C10-S11-C12 68°; C10-S11-C12-N13 -170° | 3.8